**Computed electron affinities of radicals (gas phase, 298.15 K, machine-learned potential, ±2 kJ/mol)**

| radical | anion | electron affinity (kJ/mol) |
| --- | --- | --- |
| [O]P(=O)(O)OP(=O)(O)OCOC(F)(F)F | O=P([O-])(O)OP(=O)(O)OCOC(F)(F)F | 544 |
| [O]P(=O)(OCOC(F)(F)F)OP(=O)(O)O | O=P(O)(O)OP(=O)([O-])OCOC(F)(F)F | 561 |
| O=C([CH]O)C(O)C(F)F | O=C([CH-]O)C(O)C(F)F | 211 |
| [O]CC(=O)C(O)C(F)F | O=C(C[O-])C(O)C(F)F | 292 |
| O=C(CO)[C](O)C(F)F | O=C(CO)[C-](O)C(F)F | 226 |
| [O]C(C(=O)CO)C(F)F | O=C(CO)C([O-])C(F)F | 310 |
| [S]CC#CCBr | [S-]CC#CCBr | 237 |
| [CH2]S(=O)(=O)C1COOC1 | [CH2-]S(=O)(=O)C1COOC1 | 249 |
| CS(=O)(=O)[C]1COOC1 | CS(=O)(=O)[C-]1COOC1 | 249 |
| [C]#Cc1cc(Br)ccn1 | [C-]#Cc1cc(Br)ccn1 | 350 |
| COC(=O)c1cccc([N]C(C)=O)n1 | COC(=O)c1cccc([N-]C(C)=O)n1 | 303 |
| [CH2]C(=O)Nc1cccc(C(=O)OC)n1 | [CH2-]C(=O)Nc1cccc(C(=O)OC)n1 | 211 |
| [C]#CCOC(=O)OCC1CO1 | [C-]#CCOC(=O)OCC1CO1 | 341 |
| CS(=O)[CH]C(=O)C=C(O)CC(=O)O | CS(=O)[CH-]C(=O)C=C(O)CC(=O)O | 300 |
| CS(=O)CC(=O)C=C([O])CC(=O)O | CS(=O)CC(=O)C=C([O-])CC(=O)O | 332 |
| CS(=O)CC(=O)C=C(O)[CH]C(=O)O | CS(=O)CC(=O)C=C(O)[CH-]C(=O)O | 342 |